Reaction enthalpies from bond strengths, computed (gas phase, 298.15 K, bond dissociation enthalpies in kcal/mol, ±0.5 kcal/mol)

CCC=CC(=O)CF + CCl -> CC=CC(=O)CF + CCCl; broken C-C in CCC=CC(=O)CF 102.6, C-Cl in CCl 83.6; formed C-C in CC=CC(=O)CF 103.8, C-Cl in CCCl 84.7; ΔH 186.2 - 188.5 = -2.3 kcal/mol